Effects of one substituent, calculated (isolated molecules, 298.15 K, from a machine-learned potential, ±3 kJ/mol):

**Bond dissociation enthalpy**

{"substituent": "acetoxy", "molecule": "CC(=O)Oc1nc(Cc2ccccc2)cs1", "product": "CC(=O)Oc1nc(Cc2ccccc2)[c]s1 + [H]", "bond_dissociation_enthalpy_kj_per_mol": 494.1}
{"substituent": "aminomethyl", "molecule": "NCc1nc(Cc2ccccc2)cs1", "product": "NCc1nc(Cc2ccccc2)[c]s1 + [H]", "bond_dissociation_enthalpy_kj_per_mol": 494.7}
{"substituent": "formyl", "molecule": "O=Cc1nc(Cc2ccccc2)cs1", "product": "O=Cc1nc(Cc2ccccc2)[c]s1 + [H]", "bond_dissociation_enthalpy_kj_per_mol": 494.7}
{"substituent": "ethynyl", "molecule": "C#Cc1nc(Cc2ccccc2)cs1", "product": "C#Cc1nc(Cc2ccccc2)[c]s1 + [H]", "bond_dissociation_enthalpy_kj_per_mol": 494.8}
{"substituent": "nitro", "molecule": "O=[N+]([O-])c1nc(Cc2ccccc2)cs1", "product": "O=[N+]([O-])c1nc(Cc2ccccc2)[c]s1 + [H]", "bond_dissociation_enthalpy_kj_per_mol": 495.1}
{"substituent": "methylthio", "molecule": "CSc1nc(Cc2ccccc2)cs1", "product": "CSc1nc(Cc2ccccc2)[c]s1 + [H]", "bond_dissociation_enthalpy_kj_per_mol": 495.2}
{"substituent": "tert-butyl", "molecule": "CC(C)(C)c1nc(Cc2ccccc2)cs1", "product": "CC(C)(C)c1nc(Cc2ccccc2)[c]s1 + [H]", "bond_dissociation_enthalpy_kj_per_mol": 495.3}
{"substituent": "chloro", "molecule": "Clc1nc(Cc2ccccc2)cs1", "product": "Clc1nc(Cc2ccccc2)[c]s1 + [H]", "bond_dissociation_enthalpy_kj_per_mol": 495.6}
{"substituent": "methylsulfonyl", "molecule": "CS(=O)(=O)c1nc(Cc2ccccc2)cs1", "product": "CS(=O)(=O)c1nc(Cc2ccccc2)[c]s1 + [H]", "bond_dissociation_enthalpy_kj_per_mol": 495.8}
{"substituent": "carboxy", "molecule": "O=C(O)c1nc(Cc2ccccc2)cs1", "product": "O=C(O)c1nc(Cc2ccccc2)[c]s1 + [H]", "bond_dissociation_enthalpy_kj_per_mol": 495.8}
{"substituent": "cyclopropyl", "molecule": "c1ccc(Cc2csc(C3CC3)n2)cc1", "product": "[c]1sc(C2CC2)nc1Cc1ccccc1 + [H]", "bond_dissociation_enthalpy_kj_per_mol": 495.9}
{"substituent": "amino", "molecule": "Nc1nc(Cc2ccccc2)cs1", "product": "Nc1nc(Cc2ccccc2)[c]s1 + [H]", "bond_dissociation_enthalpy_kj_per_mol": 496.6}
{"substituent": "H", "molecule": "c1ccc(Cc2cscn2)cc1", "product": "[c]1scnc1Cc1ccccc1 + [H]", "bond_dissociation_enthalpy_kj_per_mol": 496.7}
{"substituent": "acetyl", "molecule": "CC(=O)c1nc(Cc2ccccc2)cs1", "product": "CC(=O)c1nc(Cc2ccccc2)[c]s1 + [H]", "bond_dissociation_enthalpy_kj_per_mol": 496.9}
{"substituent": "hydroxy", "molecule": "Oc1nc(Cc2ccccc2)cs1", "product": "Oc1nc(Cc2ccccc2)[c]s1 + [H]", "bond_dissociation_enthalpy_kj_per_mol": 496.9}
{"substituent": "vinyl", "molecule": "C=Cc1nc(Cc2ccccc2)cs1", "product": "C=Cc1nc(Cc2ccccc2)[c]s1 + [H]", "bond_dissociation_enthalpy_kj_per_mol": 497.2}
{"substituent": "methoxycarbonyl", "molecule": "COC(=O)c1nc(Cc2ccccc2)cs1", "product": "COC(=O)c1nc(Cc2ccccc2)[c]s1 + [H]", "bond_dissociation_enthalpy_kj_per_mol": 497.3}
{"substituent": "methyl", "molecule": "Cc1nc(Cc2ccccc2)cs1", "product": "Cc1nc(Cc2ccccc2)[c]s1 + [H]", "bond_dissociation_enthalpy_kj_per_mol": 497.4}
{"substituent": "bromo", "molecule": "Brc1nc(Cc2ccccc2)cs1", "product": "Brc1nc(Cc2ccccc2)[c]s1 + [H]", "bond_dissociation_enthalpy_kj_per_mol": 497.6}
{"substituent": "phenyl", "molecule": "c1ccc(Cc2csc(-c3ccccc3)n2)cc1", "product": "[c]1sc(-c2ccccc2)nc1Cc1ccccc1 + [H]", "bond_dissociation_enthalpy_kj_per_mol": 497.7}
{"substituent": "ethyl", "molecule": "CCc1nc(Cc2ccccc2)cs1", "product": "CCc1nc(Cc2ccccc2)[c]s1 + [H]", "bond_dissociation_enthalpy_kj_per_mol": 497.7}
{"substituent": "isopropyl", "molecule": "CC(C)c1nc(Cc2ccccc2)cs1", "product": "CC(C)c1nc(Cc2ccccc2)[c]s1 + [H]", "bond_dissociation_enthalpy_kj_per_mol": 497.7}
{"substituent": "acetamido", "molecule": "CC(=O)Nc1nc(Cc2ccccc2)cs1", "product": "CC(=O)Nc1nc(Cc2ccccc2)[c]s1 + [H]", "bond_dissociation_enthalpy_kj_per_mol": 497.8}
{"substituent": "carbamoyl", "molecule": "NC(=O)c1nc(Cc2ccccc2)cs1", "product": "NC(=O)c1nc(Cc2ccccc2)[c]s1 + [H]", "bond_dissociation_enthalpy_kj_per_mol": 498.2}
{"substituent": "dimethylamino", "molecule": "CN(C)c1nc(Cc2ccccc2)cs1", "product": "CN(C)c1nc(Cc2ccccc2)[c]s1 + [H]", "bond_dissociation_enthalpy_kj_per_mol": 498.4}
{"substituent": "methoxy", "molecule": "COc1nc(Cc2ccccc2)cs1", "product": "COc1nc(Cc2ccccc2)[c]s1 + [H]", "bond_dissociation_enthalpy_kj_per_mol": 498.6}
{"substituent": "mercapto", "molecule": "Sc1nc(Cc2ccccc2)cs1", "product": "Sc1nc(Cc2ccccc2)[c]s1 + [H]", "bond_dissociation_enthalpy_kj_per_mol": 498.7}
{"substituent": "hydroxymethyl", "molecule": "OCc1nc(Cc2ccccc2)cs1", "product": "OCc1nc(Cc2ccccc2)[c]s1 + [H]", "bond_dissociation_enthalpy_kj_per_mol": 498.8}
{"substituent": "cyano", "molecule": "N#Cc1nc(Cc2ccccc2)cs1", "product": "N#Cc1nc(Cc2ccccc2)[c]s1 + [H]", "bond_dissociation_enthalpy_kj_per_mol": 499.2}
{"substituent": "fluoro", "molecule": "Fc1nc(Cc2ccccc2)cs1", "product": "Fc1nc(Cc2ccccc2)[c]s1 + [H]", "bond_dissociation_enthalpy_kj_per_mol": 499.3}
{"substituent": "trifluoromethyl", "molecule": "FC(F)(F)c1nc(Cc2ccccc2)cs1", "product": "FC(F)(F)c1nc(Cc2ccccc2)[c]s1 + [H]", "bond_dissociation_enthalpy_kj_per_mol": 499.9}

**Hydrogenation of the C=N bond with [H][H]**

{"substituent": "chloro", "molecule": "CP(C)C(=N)CCl", "product": "CP(C)C(N)CCl", "reaction_enthalpy_kj_per_mol": -101.6}
{"substituent": "cyano", "molecule": "CP(C)C(=N)CC#N", "product": "CP(C)C(N)CC#N", "reaction_enthalpy_kj_per_mol": -101.2}
{"substituent": "fluoro", "molecule": "CP(C)C(=N)CF", "product": "CP(C)C(N)CF", "reaction_enthalpy_kj_per_mol": -95.3}
{"substituent": "fluoromethyl", "molecule": "CP(C)C(=N)CCF", "product": "CP(C)C(N)CCF", "reaction_enthalpy_kj_per_mol": -94.9}
{"substituent": "4-pyridyl", "molecule": "CP(C)C(=N)Cc1ccncc1", "product": "CP(C)C(N)Cc1ccncc1", "reaction_enthalpy_kj_per_mol": -93.5}
{"substituent": "methoxy", "molecule": "COCC(=N)P(C)C", "product": "COCC(N)P(C)C", "reaction_enthalpy_kj_per_mol": -93.2}
{"substituent": "H", "molecule": "CC(=N)P(C)C", "product": "CC(N)P(C)C", "reaction_enthalpy_kj_per_mol": -92.3}